## Calculated bond lengths and angles of CO[C@H]1C[C@@H]2CCCC[C@H]2[C@@H]1S(=O)(=O)c1cncnn1 (isolated molecules, atoms numbered as in the SMILES, hydrogens last)

| bond | length (Å) |
| --- | --- |
| C1-O2 | 1.415 |
| O2-C3 | 1.415 |
| C3-C4 | 1.543 |
| C4-C5 | 1.522 |
| C5-C6 | 1.517 |
| C6-C7 | 1.530 |
| C7-C8 | 1.529 |
| C8-C9 | 1.530 |
| C9-C10 | 1.518 |
| C10-C11 | 1.531 |
| C11-S12 | 1.771 |
| S12=O13 | 1.430 |
| S12=O14 | 1.435 |
| S12-C15 | 1.789 |
| C15:C16 | 1.395 |
| C16:N17 | 1.324 |
| N17:C18 | 1.337 |
| C18:N19 | 1.332 |
| N19:N20 | 1.330 |
| C11-C3 | 1.544 |
| N20:C15 | 1.324 |
| C10-C5 | 1.530 |
| C1-H21 | 1.093 |
| C1-H22 | 1.093 |
| C1-H23 | 1.086 |
| C3-H24 | 1.092 |
| C4-H25 | 1.092 |
| C4-H26 | 1.089 |
| C5-H27 | 1.098 |
| C6-H28 | 1.095 |
| C6-H29 | 1.092 |
| C7-H30 | 1.091 |
| C7-H31 | 1.094 |
| C8-H32 | 1.090 |
| C8-H33 | 1.094 |
| C9-H34 | 1.095 |
| C9-H35 | 1.089 |
| C10-H36 | 1.097 |
| C11-H37 | 1.092 |
| C16-H38 | 1.081 |
| C18-H39 | 1.080 |

| angle | value (degrees) |
| --- | --- |
| C1-O2-C3 | 112.0 |
| O2-C3-C4 | 113.6 |
| O2-C3-C11 | 106.5 |
| C4-C3-C11 | 104.9 |
| C3-C4-C5 | 104.6 |
| C4-C5-C6 | 118.5 |
| C4-C5-C10 | 102.7 |
| C6-C5-C10 | 110.8 |
| C5-C6-C7 | 109.6 |
| C6-C7-C8 | 112.1 |
| C7-C8-C9 | 112.3 |
| C8-C9-C10 | 108.7 |
| C9-C10-C11 | 118.7 |
| C9-C10-C5 | 111.7 |